Computed enthalpies of isomers (gas phase, 298.15 K):

**C16H25FN4O3 (±0.3 kcal/mol)**

{"isomer": "NCN(C(=O)CO[C@]1(F)CCCCCN1)[C@@H]1COCc2c[nH]cc21", "enthalpy_above_the_lowest_of_these_kcal_per_mol": 0.0}
{"isomer": "NCN(C(=O)CO[C@]1(F)CCCCCN1)[C@H]1COCc2c[nH]cc21", "enthalpy_above_the_lowest_of_these_kcal_per_mol": 3.1}

**C9H7F3N2 (±0.6 kcal/mol)**

{"isomer": "Nc1cc2cccc(C(F)(F)F)c2[nH]1", "enthalpy_above_the_lowest_of_these_kcal_per_mol": 0.0}
{"isomer": "N#Cc1cccc(NCC(F)(F)F)c1", "enthalpy_above_the_lowest_of_these_kcal_per_mol": 14.1}

**C15H20N2OS (±0.3 kcal/mol)**

{"isomer": "O=C(Nc1ccccc1)N[C@H]1CC[C@H]2CCC[C@@H]2S1", "enthalpy_above_the_lowest_of_these_kcal_per_mol": 0.0}
{"isomer": "O=C(Nc1ccccc1)N[C@H]1CC[C@@H]2CCC[C@H]2S1", "enthalpy_above_the_lowest_of_these_kcal_per_mol": 0.4}
{"isomer": "O=C(Nc1ccccc1)N[C@H]1CC[C@H]2CCC[C@H]2S1", "enthalpy_above_the_lowest_of_these_kcal_per_mol": 0.8}
{"isomer": "O=C(Nc1ccccc1)N[C@H]1CC[C@@H]2CCC[C@@H]2S1", "enthalpy_above_the_lowest_of_these_kcal_per_mol": 1.3}

**C10H14N2Si (±0.6 kcal/mol)**

{"isomer": "CN(C)[SiH2]Cc1ccc(C#N)cc1", "enthalpy_above_the_lowest_of_these_kcal_per_mol": 0.0}
{"isomer": "Cc1ccc(C[C@](N)([SiH3])C#N)cc1", "enthalpy_above_the_lowest_of_these_kcal_per_mol": 14.3}
{"isomer": "C=C[C@H](N/C=C/[SiH3])c1ccncc1", "enthalpy_above_the_lowest_of_these_kcal_per_mol": 40.9}

**C14H15FO (±0.3 kcal/mol)**

{"isomer": "C=CC/C=C/O[C@H](C=C)c1ccc(F)cc1", "enthalpy_above_the_lowest_of_these_kcal_per_mol": 0.0}
{"isomer": "C=CC/C=C\\O[C@H](C=C)c1ccc(F)cc1", "enthalpy_above_the_lowest_of_these_kcal_per_mol": 0.2}

**C10H14O4 (±0.2 kcal/mol)**

{"isomer": "C=C[C@H](OC/C=C/[C@@H]1CO1)OC(C)=O", "enthalpy_above_the_lowest_of_these_kcal_per_mol": 0.0}
{"isomer": "C=C[C@H](OC/C=C\\[C@H]1CO1)OC(C)=O", "enthalpy_above_the_lowest_of_these_kcal_per_mol": 0.4}
{"isomer": "C=C[C@H](OC/C=C/[C@H]1CO1)OC(C)=O", "enthalpy_above_the_lowest_of_these_kcal_per_mol": 0.4}
{"isomer": "C=C[C@H](OC/C=C\\[C@@H]1CO1)OC(C)=O", "enthalpy_above_the_lowest_of_these_kcal_per_mol": 1.0}

**C7H13O2P (±0.2 kcal/mol)**

{"isomer": "CCC(=O)/C=C(\\O)P(C)C", "enthalpy_above_the_lowest_of_these_kcal_per_mol": 0.0}
{"isomer": "CCC(=O)/C=C(/O)P(C)C", "enthalpy_above_the_lowest_of_these_kcal_per_mol": 10.8}

**C15H23NO6S (±0.3 kcal/mol)**

{"isomer": "C[C@H]1CS[C@H](C(=O)O[C@@H]2OCOCC[C@@H]2C(N)=O)O[C@H]2C[C@H]2C1", "enthalpy_above_the_lowest_of_these_kcal_per_mol": 0.0}
{"isomer": "C[C@H]1CS[C@@H](C(=O)O[C@H]2OCOCC[C@H]2C(N)=O)O[C@@H]2C[C@H]2C1", "enthalpy_above_the_lowest_of_these_kcal_per_mol": 0.7}
{"isomer": "C[C@H]1CS[C@H](C(=O)O[C@H]2OCOCC[C@H]2C(N)=O)O[C@H]2C[C@@H]2C1", "enthalpy_above_the_lowest_of_these_kcal_per_mol": 0.7}
{"isomer": "C[C@H]1CS[C@H](C(=O)O[C@H]2OCOCC[C@H]2C(N)=O)O[C@@H]2C[C@H]2C1", "enthalpy_above_the_lowest_of_these_kcal_per_mol": 3.6}